Bonds broken and formed, calculated (gas phase, 298.15 K, bond dissociation enthalpies in kcal/mol, ±0.6 kcal/mol)

C=CC1CCC(=O)C(C(=O)OC)C1 + [H][H] (hydrogen) → C=CC1CCC(=O)C(C=O)C1 + CO (methanol); broken C-O in C=CC1CCC(=O)C(C(=O)OC)C1 100.2, H-H in [H][H] (hydrogen) 104.1; formed C-H in C=CC1CCC(=O)C(C=O)C1 89.2, O-H in CO (methanol) 104.7; ΔH 204.3 - 193.9 = 10.4 kcal/mol

C=CC1CCC(=O)C(C(C)(C)C)C1 + ClCl (chlorine) → C=CC1CCC(=O)C(Cl)(C(C)(C)C)C1 + Cl (hydrogen chloride); broken C-H in C=CC1CCC(=O)C(C(C)(C)C)C1 89.1, Cl-Cl in ClCl (chlorine) 57.8; formed C-Cl in C=CC1CCC(=O)C(Cl)(C(C)(C)C)C1 72.6, H-Cl in Cl (hydrogen chloride) 103.0; ΔH 146.9 - 175.6 = -28.7 kcal/mol